Acidities (calculated, isolated molecules, 298.15 K, machine-learned potential, ±0.5 kcal/mol)

CSCNC(=O)OCCl:

ion formed: atom; deprotonation enthalpy (kcal/mol)
CSC[N-]C(=O)OCCl: N; 345.3

CCc1ccc2c(C(F)(F)F)c[nH]c2c1:

CCc1ccc2c(C(F)(F)F)c[n-]c2c1: N; 337.8